**Bond strengths (computed, isolated molecules, 298.15 K, ±0.02 eV)**

**C=Cc1nc(OC)co1**

| bond | radicals formed | bond dissociation enthalpy (eV) |
| --- | --- | --- |
| C-C | vinyl radical, [CH]=C + COc1co[c]n1 | 5.451 |
| C-H | C=Cc1nc(OC)[c]o1 + hydrogen atom, [H] | 5.211 |
| C-H | [CH]=Cc1nc(OC)co1 + hydrogen atom, [H] | 4.893 |
| C-O | C=Cc1n[c]co1 + methoxy radical, C[O] | 4.658 |
| C-H | C=[C]c1nc(OC)co1 + hydrogen atom, [H] | 4.577 |
| C-H | [CH2]Oc1coc(C=C)n1 + hydrogen atom, [H] | 4.256 |
| C-O | C=Cc1nc([O])co1 + methyl radical, [CH3] | 2.564 |

**C=Cc1nc(SC)co1**

| bond | radicals formed | bond dissociation enthalpy (eV) |
| --- | --- | --- |
| C-C | vinyl radical, [CH]=C + CSc1co[c]n1 | 5.422 |
| C-H | C=Cc1nc(SC)[c]o1 + hydrogen atom, [H] | 5.295 |
| C-H | [CH]=Cc1nc(SC)co1 + hydrogen atom, [H] | 4.891 |
| C-H | C=[C]c1nc(SC)co1 + hydrogen atom, [H] | 4.658 |
| C-H | [CH2]Sc1coc(C=C)n1 + hydrogen atom, [H] | 4.133 |
| C-S | C=Cc1n[c]co1 + C[S] | 4.010 |
| C-S | C=Cc1nc([S])co1 + methyl radical, [CH3] | 2.871 |